**Reaction enthalpies from bond strengths, computed (gas phase, 298.15 K, bond dissociation enthalpies in kcal/mol, ±0.5 kcal/mol)**

CC(=O)NCN(C)C=O + hydrogen bromide (Br) → O=CBr + CNCNC(C)=O; broken C-N in CC(=O)NCN(C)C=O 95.9, Br-H in hydrogen bromide (Br) 87.2; formed C-Br in O=CBr 67.7, N-H in CNCNC(C)=O 94.9; ΔH 183.1 - 162.6 = 20.5 kcal/mol

Fc1ccncc1 + hydrogen peroxide (OO) → Oc1cc(F)ccn1 + water (O); broken C-H in Fc1ccncc1 107.8, O-O in hydrogen peroxide (OO) 50.1; formed C-O in Oc1cc(F)ccn1 115.5, H-O in water (O) 118.6; ΔH 157.9 - 234.1 = -76.2 kcal/mol